Conformers, calculated (gas phase, atoms numbered as in the SMILES, hydrogens last, ±0.4 kJ/mol)

Cl/C=C\C=C/CCl

conformer,shape,ΔE (kJ/mol)
1,C2-C3-C4-C5 178°; C4-C5-C6-Cl7 114°,0.00
2,C2-C3-C4-C5 55°; C4-C5-C6-Cl7 129°,10.24
3,C2-C3-C4-C5 -58°; C4-C5-C6-Cl7 127°,14.25

13
Cl/C=C\C=C/CCl conformer 1, 0.00 kJ/mol
Cl -1.81 1.17 -2.82
C -1.97 0.09 -1.49
C -1.02 -0.10 -0.56
C 0.27 0.55 -0.55
C 1.22 0.40 0.39
C 1.10 -0.44 1.61
Cl 2.27 -1.81 1.53
H -2.92 -0.42 -1.47
H -1.27 -0.81 0.21
H 0.48 1.21 -1.38
H 2.16 0.92 0.27
H 1.37 0.11 2.50
H 0.12 -0.88 1.74

13
Cl/C=C\C=C/CCl conformer 2, 10.24 kJ/mol
Cl -1.22 -2.05 -0.48
C -1.82 -0.45 -0.66
C -1.37 0.61 0.01
C -0.29 0.65 1.00
C 0.96 0.22 0.84
C 1.52 -0.37 -0.41
Cl 3.05 0.47 -0.84
H -2.64 -0.38 -1.36
H -1.91 1.53 -0.17
H -0.55 1.12 1.94
H 1.66 0.32 1.67
H 1.77 -1.42 -0.29
H 0.85 -0.25 -1.25

13
Cl/C=C\C=C/CCl conformer 3, 14.25 kJ/mol
Cl -1.04 -0.84 2.01
C 0.60 -1.10 1.56
C 1.29 -0.32 0.72
C 0.83 0.90 0.04
C -0.21 1.03 -0.78
C -1.12 -0.06 -1.23
Cl -2.83 0.37 -0.92
H 1.05 -1.96 2.04
H 2.33 -0.59 0.59
H 1.46 1.77 0.20
H -0.41 2.01 -1.21
H -1.04 -0.21 -2.30
H -0.92 -1.00 -0.72

Cl/C=C\C=C\CCl

conformer,shape,ΔE (kJ/mol)
1,C2-C3-C4-C5 -178°; C4-C5-C6-Cl7 119°,0.00
2,C2-C3-C4-C5 180°; C4-C5-C6-Cl7 0°,3.43
3,C2-C3-C4-C5 -22°; C4-C5-C6-Cl7 116°,15.18

13
Cl/C=C\C=C\CCl conformer 1, 0.00 kJ/mol
Cl 1.99 1.50 -2.34
C 0.28 1.24 -2.36
C -0.38 0.62 -1.38
C 0.20 0.09 -0.16
C -0.53 -0.55 0.77
C 0.07 -1.11 2.00
Cl -0.65 -0.34 3.46
H -0.20 1.62 -3.24
H -1.45 0.51 -1.51
H 1.26 0.22 -0.02
H -1.60 -0.68 0.64
H 1.14 -0.94 2.05
H -0.13 -2.18 2.11

13
Cl/C=C\C=C\CCl conformer 2, 3.43 kJ/mol
Cl 0.91 -2.94 -1.42
C -0.04 -2.67 -0.01
C -0.34 -1.45 0.46
C 0.08 -0.19 -0.13
C -0.26 0.99 0.40
C 0.12 2.34 -0.11
Cl 1.12 2.31 -1.58
H -0.38 -3.57 0.46
H -0.95 -1.41 1.35
H 0.69 -0.22 -1.02
H -0.87 1.02 1.30
H 0.69 2.89 0.64
H -0.77 2.92 -0.35

13
Cl/C=C\C=C\CCl conformer 3, 15.18 kJ/mol
Cl 0.14 -2.74 -0.80
C -1.37 -1.92 -0.74
C -1.53 -0.62 -0.47
C -0.55 0.42 -0.17
C 0.69 0.27 0.29
C 1.58 1.43 0.55
Cl 1.97 1.56 2.30
H -2.20 -2.56 -0.96
H -2.56 -0.29 -0.51
H -0.91 1.44 -0.32
H 1.10 -0.71 0.51
H 1.11 2.37 0.26
H 2.54 1.33 0.04